Computed conformers of C[S@](=O)[C@@H]1C[N@@]1CCl (isolated molecules, atoms numbered as in the SMILES, hydrogens last, machine-learned potential, ±0.1 kcal/mol)

{"conformer": "1", "shape": "C1-S2-C4-C5 128°; C5-N6-C7-Cl8 37°", "delta_e_kcal_per_mol": 0.00}
{"conformer": "2", "shape": "C1-S2-C4-C5 -94°; C5-N6-C7-Cl8 34°", "delta_e_kcal_per_mol": 0.56}
{"conformer": "3", "shape": "C1-S2-C4-C5 126°; C5-N6-C7-Cl8 149°", "delta_e_kcal_per_mol": 2.16}